Reaction energies, computed (gas phase, 298.15 K, ±3 kJ/mol):

reaction	heat of reaction (kJ/mol)	ΔG (kJ/mol)
COC(=O)C1CC(=O)N(C(C)=O)C1 + O (water) -> CC(=O)N1CC(C(=O)O)CC1=O + CO (methanol)	22.5	17.1
COC(=O)C1CC(=O)N(C(C)=O)C1 + C (methane) -> CC(=O)N1CC(C)CC1=O + COC=O (methyl formate)	31.3	23.0